**Electron affinities of radicals (computed, gas phase, 298.15 K, ±0.6 kcal/mol)**

radical: anion | electron affinity (kcal/mol)
[CH2]S(=O)(=O)CNc1cccc(C(N)=O)c1: [CH2-]S(=O)(=O)CNc1cccc(C(N)=O)c1 | 63.8
CS(=O)(=O)[CH]Nc1cccc(C(N)=O)c1: CS(=O)(=O)[CH-]Nc1cccc(C(N)=O)c1 | 47.7
CS(=O)(=O)C[N]c1cccc(C(N)=O)c1: CS(=O)(=O)C[N-]c1cccc(C(N)=O)c1 | 61.4
CS(=O)(=O)CNc1cccc(C([NH])=O)c1: CS(=O)(=O)CNc1cccc(C([NH-])=O)c1 | 77.9
[NH]CC1CC(c2ccccc2)OC1=O: [NH-]CC1CC(c2ccccc2)OC1=O | 32.8
NC[C]1CC(c2ccccc2)OC1=O: NC[C-]1CC(c2ccccc2)OC1=O | 45.1
[NH]C(=O)c1cocc1[N+](=O)[O-]: [NH-]C(=O)c1cocc1[N+](=O)[O-] | 77.0
C1CC2C[N]CC2CN1: C1CC2C[N-]CC2CN1 | 14.6
C1CC2CNCC2C[N]1: C1CC2CNCC2C[N-]1 | 23.0
CP(C)CC([O])CO: CP(C)CC([O-])CO | 63.9
CP(C)CC(O)C[O]: CP(C)CC(O)C[O-] | 59.6